Enthalpies of isomers (calculated, gas phase, 298.15 K, machine-learned potential, ±0.3 kcal/mol):

C5H7N3O4

isomer: enthalpy above the lowest of these (kcal/mol)
O=CN1CC[C@@]1(/C=N\O)[N+](=O)[O-]: 1.6
O=CN1CC[C@@]1(/C=N/O)[N+](=O)[O-]: 0.0

C14H20N4O3Si

C[C@@H](c1coc(C#N)n1)[C@H](c1cnno1)[C@@H](CO)[Si](C)(C)C: 1.5
C[C@@H](c1coc(C#N)n1)[C@@H](c1cnno1)[C@@H](CO)[Si](C)(C)C: 0.2
C[C@@H](c1coc(C#N)n1)[C@H](c1cnno1)[C@H](CO)[Si](C)(C)C: 0.2
C[C@@H](c1coc(C#N)n1)[C@@H](c1cnno1)[C@H](CO)[Si](C)(C)C: 0.0